Heats of reaction, computed (isolated molecules, 298.15 K, from a machine-learned potential, ±0.7 kcal/mol)

reaction: type, heat of reaction (kcal/mol), ΔG (kcal/mol), log10 K
- O=C(CC(F)(F)F)NCC1CC1 + ClCl (chlorine) = O=C(CC(F)(F)F)NCC1CC1Cl + Cl (hydrogen chloride): chlorination of a saturated carbon, -28.3, -27.3, 20.0
- O=C(CC(F)(F)F)NCC1CC1 + [H][H] (hydrogen) = CCCCNC(=O)CC(F)(F)F: opening of the three-membered ring with hydrogen, -36.1, -28.5, 20.9
- O=C(CC(F)(F)F)NCCc1ccccc1 + ClCl (chlorine) = O=C(CC(F)(F)F)NCCc1ccccc1Cl + Cl (hydrogen chloride): chlorination of the aromatic ring, -29.5, -28.5, 20.9
- O=C(CC(F)(F)F)NCCc1ccccc1 + O[N+](=O)[O-] (nitric acid) = O=C(CC(F)(F)F)NCCc1ccc([N+](=O)[O-])cc1 + O (water): nitration of the aromatic ring with nitric acid, -30.0, -28.3, 20.8
- O=C(CC(F)(F)F)NCF + O (water) = NCF + O=C(O)CC(F)(F)F: hydrolysis of the C(=O)-N bond, 2.2, 1.0, -0.7
- O=C(CC(F)(F)F)NCF + C (methane) = CC(=O)NCF + CC(F)(F)F: exchange of groups with methane, -2.2, -4.5, 3.3
- O=C(CC(F)(F)F)NCc1ccccc1 + C (methane) = CCC(F)(F)F + O=CNCc1ccccc1: exchange of groups with methane, 4.9, 1.9, -1.4
- O=C(CC(F)(F)F)NCc1ccccc1 + O[N+](=O)[O-] (nitric acid) = O=C(CC(F)(F)F)NCc1cccc([N+](=O)[O-])c1 + O (water): nitration of the aromatic ring with nitric acid, -30.5, -28.6, 21.0
- O=C(CC1CC1)NCBr + ClCl (chlorine) = O=C(CC1CC1)NC(Cl)Br + Cl (hydrogen chloride): chlorination of a saturated carbon, -25.3, -24.7, 18.1
- O=C(CC1CC1)NCBr + [H][H] (hydrogen) = CCCCC(=O)NCBr: opening of the three-membered ring with hydrogen, -36.0, -28.3, 20.7
- O=C(CC1CC1)NCC1CC1 + ClCl (chlorine) = O=C(CC1(Cl)CC1)NCC1CC1 + Cl (hydrogen chloride): chlorination of a saturated carbon, -30.0, -28.9, 21.2
- O=C(CC1CC1)NCC1CC1 + [H][H] (hydrogen) = CC(C)CC(=O)NCC1CC1: opening of the three-membered ring with hydrogen, -38.3, -30.2, 22.2
- O=C(CC1CC1)NCCO + ClCl (chlorine) = O=C(CC1CC1)NCC(O)Cl + Cl (hydrogen chloride): chlorination of a saturated carbon, -36.2, -34.9, 25.6
- O=C(CC1CC1)NCCO = O=CCNC(=O)CC1CC1 + [H][H] (hydrogen): loss of hydrogen from the alcohol, 19.3, 9.8, -7.2
- O=C(CC1CC1)NCCc1ccccc1 + [H][H] (hydrogen) = CCCCC(=O)NCCc1ccccc1: opening of the three-membered ring with hydrogen, -36.6, -28.7, 21.1
- O=C(CC1CC1)NCCc1ccccc1 + C (methane) = CCc1ccccc1 (ethylbenzene) + CNC(=O)CC1CC1: exchange of groups with methane, 6.2, 2.1, -1.5